Enthalpies of homolysis (calculated, gas phase, 298.15 K, from a machine-learned potential, ±2 kJ/mol)

C(CCC1CC1)CCC1CC1

bond  radicals formed             enthalpy of homolysis (kJ/mol)
C-C   [CH2]CCC1CC1 + [CH2]CC1CC1  370
C-C   [CH2]CCCC1CC1 + [CH2]C1CC1  359
C-C   [CH2]CCCCC1CC1 + [CH]1CC1   409
C-H   [CH](CCC1CC1)CCC1CC1 + [H]  413
C-H   [CH](CCCC1CC1)CC1CC1 + [H]  414
C-H   [CH](CCCCC1CC1)C1CC1 + [H]  406
C-H   C(CC[C]1CC1)CCC1CC1 + [H]   442
C-H   [CH]1CC1CCCCCC1CC1 + [H]    455

C=CCCCCCC(C)(C)C

bond  radicals formed              enthalpy of homolysis (kJ/mol)
C-C   [CH]=C + [CH2]CCCCC(C)(C)C   419
C-C   [CH2]C=C + [CH2]CCCC(C)(C)C  312
C-C   [CH2]CC=C + [CH2]CCC(C)(C)C  373
C-C   [CH2]CCC=C + [CH2]CC(C)(C)C  370
C-C   [CH2]CCCC=C + [CH2]C(C)(C)C  371
C-C   [CH2]CCCCC=C + C[C](C)C      359
C-C   C=CCCCCC[C](C)C + [CH3]      363
C-H   [CH]=CCCCCCC(C)(C)C + [H]    465
C-H   C=[C]CCCCCC(C)(C)C + [H]     451
C-H   C=C[CH]CCCCC(C)(C)C + [H]    356
C-H   C=CC[CH]CCCC(C)(C)C + [H]    415
C-H   C=CCC[CH]CCC(C)(C)C + [H]    414
C-H   C=CCCC[CH]CC(C)(C)C + [H]    411
C-H   C=CCCCC[CH]C(C)(C)C + [H]    416
C-H   [CH2]C(C)(C)CCCCCC=C + [H]   427

C=CCCCCCC(N)=O

bond  radicals formed            enthalpy of homolysis (kJ/mol)
C-C   [CH]=C + [CH2]CCCCC(N)=O   420
C-C   [CH2]C=C + [CH2]CCCC(N)=O  313
C-C   [CH2]CC=C + [CH2]CCC(N)=O  375
C-C   [CH2]CCC=C + [CH2]CC(N)=O  375
C-C   [CH2]CCCC=C + [CH2]C(N)=O  362
C-C   [CH2]CCCCC=C + N[C]=O      366
C-N   C=CCCCCC[C]=O + [NH2]      412
C-H   [CH]=CCCCCCC(N)=O + [H]    465
C-H   C=[C]CCCCCC(N)=O + [H]     449
C-H   C=C[CH]CCCCC(N)=O + [H]    357
C-H   C=CC[CH]CCCC(N)=O + [H]    414
C-H   C=CCC[CH]CCC(N)=O + [H]    411
C-H   C=CCCC[CH]CC(N)=O + [H]    416
C-H   C=CCCCC[CH]C(N)=O + [H]    396
N-H   C=CCCCCCC([NH])=O + [H]    468

C=CCCCCCC1CC1

bond  radicals formed           enthalpy of homolysis (kJ/mol)
C-C   [CH]=C + [CH2]CCCCC1CC1   419
C-C   [CH2]C=C + [CH2]CCCC1CC1  312
C-C   [CH2]CC=C + [CH2]CCC1CC1  373
C-C   [CH2]CCC=C + [CH2]CC1CC1  372
C-C   [CH2]CCCC=C + [CH2]C1CC1  361
C-C   [CH2]CCCCC=C + [CH]1CC1   411
C-H   [CH]=CCCCCCC1CC1 + [H]    465
C-H   C=[C]CCCCCC1CC1 + [H]     451
C-H   C=C[CH]CCCCC1CC1 + [H]    358
C-H   C=CC[CH]CCCC1CC1 + [H]    415
C-H   C=CCC[CH]CCC1CC1 + [H]    414
C-H   C=CCCC[CH]CC1CC1 + [H]    413
C-H   C=CCCCC[CH]C1CC1 + [H]    407
C-H   C=CCCCCC[C]1CC1 + [H]     444
C-H   C=CCCCCCC1[CH]C1 + [H]    455

C=CCCCCCCC

bond  radicals formed        enthalpy of homolysis (kJ/mol)
C-C   [CH]=C + [CH2]CCCCCC   417
C-C   [CH2]C=C + [CH2]CCCCC  309
C-C   [CH2]CC=C + [CH2]CCCC  370
C-C   [CH2]CCC=C + [CH2]CCC  369
C-C   [CH2]CCCC=C + [CH2]CC  369
C-C   [CH2]CCCCC=C + [CH2]C  368
C-C   [CH2]CCCCCC=C + [CH3]  372
C-H   [CH]=CCCCCCCC + [H]    465
C-H   C=[C]CCCCCCC + [H]     450
C-H   C=C[CH]CCCCCC + [H]    358
C-H   C=CC[CH]CCCCC + [H]    414
C-H   C=CCC[CH]CCCC + [H]    411
C-H   C=CCCC[CH]CCC + [H]    411
C-H   C=CCCCC[CH]CC + [H]    414
C-H   C=CCCCCC[CH]C + [H]    410
C-H   [CH2]CCCCCCC=C + [H]   425

C=CCCCCCOC

bond  radicals formed        enthalpy of homolysis (kJ/mol)
C-C   [CH]=C + [CH2]CCCCOC   420
C-C   [CH2]C=C + [CH2]CCCOC  312
C-C   [CH2]CC=C + [CH2]CCOC  374
C-C   [CH2]CCC=C + [CH2]COC  376
C-C   [CH2]CCCC=C + [CH2]OC  362
C-O   [CH2]CCCCC=C + C[O]    360
C-O   C=CCCCCC[O] + [CH3]    350
C-H   [CH]=CCCCCCOC + [H]    465
C-H   C=[C]CCCCCOC + [H]     450
C-H   C=C[CH]CCCCOC + [H]    358
C-H   C=CC[CH]CCCOC + [H]    415
C-H   C=CCC[CH]CCOC + [H]    415
C-H   C=CCCC[CH]COC + [H]    420
C-H   C=CCCCC[CH]OC + [H]    398
C-H   [CH2]OCCCCCC=C + [H]   402

C=CCCCCCS(C)(=O)=O

bond  radicals formed                enthalpy of homolysis (kJ/mol)
C-C   [CH]=C + [CH2]CCCCS(C)(=O)=O   420
C-C   [CH2]C=C + [CH2]CCCS(C)(=O)=O  313
C-C   [CH2]CC=C + [CH2]CCS(C)(=O)=O  375
C-C   [CH2]CCC=C + [CH2]CS(C)(=O)=O  370
C-C   [CH2]CCCC=C + [CH2]S(C)(=O)=O  388
C-S   [CH2]CCCCC=C + C[S](=O)=O      303
C-S   C=CCCCCC[S](=O)=O + [CH3]      299
C-H   [CH]=CCCCCCS(C)(=O)=O + [H]    465
C-H   C=[C]CCCCCS(C)(=O)=O + [H]     452
C-H   C=C[CH]CCCCS(C)(=O)=O + [H]    358
C-H   C=CC[CH]CCCS(C)(=O)=O + [H]    415
C-H   C=CCC[CH]CCS(C)(=O)=O + [H]    416
C-H   C=CCCC[CH]CS(C)(=O)=O + [H]    407
C-H   C=CCCCC[CH]S(C)(=O)=O + [H]    419
C-H   [CH2]S(=O)(=O)CCCCCC=C + [H]   437

CC(=O)CCCCCBr

bond  radicals formed           enthalpy of homolysis (kJ/mol)
C-C   [CH3] + O=[C]CCCCCBr      355
C-C   C[C]=O + [CH2]CCCCBr      352
C-C   [CH2]C(C)=O + [CH2]CCCBr  352
C-C   [CH2]CC(C)=O + [CH2]CCBr  375
C-C   [CH2]CCC(C)=O + [CH2]CBr  367
C-C   [CH2]CCCC(C)=O + [CH2]Br  377
C-Br  [CH2]CCCCC(C)=O + [Br]    300
C-H   [CH2]C(=O)CCCCCBr + [H]   403
C-H   CC(=O)[CH]CCCCBr + [H]    386
C-H   CC(=O)C[CH]CCCBr + [H]    413
C-H   CC(=O)CC[CH]CCBr + [H]    416
C-H   CC(=O)CCC[CH]CBr + [H]    402
C-H   CC(=O)CCCC[CH]Br + [H]    413